Deprotonation enthalpies of FC(F)(F)C1CCC(S)CC1, calculated (gas phase, 298.15 K, ±2 kJ/mol)

{"ion_formed": "FC(F)(F)C1CCC([S-])CC1", "atom": "S", "deprotonation_enthalpy_kj_per_mol": 1450.7}